A distorted molecule: calculated positions (Å), relaxed positions (Å), forces (meV/Å, ±9) and work on the way back, half of force times distance (meV); atoms in the order of the SMILES, hydrogens last

CN(Cc1cccs1)[N+](=O)[O-]

C1: at (-1.780, -1.038, 1.086); relaxed (-1.780, -1.038, 1.086); force (1746, 2320, 1882); work (0)
N2: at (-0.836, -1.543, 0.100); relaxed (-0.836, -1.543, 0.100); force (-297, 314, 399); work (0)
C3: at (-0.561, -0.717, -1.077); relaxed (-0.561, -0.717, -1.077); force (15, 91, -44); work (0)
C4: at (0.142, 0.570, -0.766); relaxed (0.142, 0.570, -0.766); force (-11, -1, -8); work (0)
C5: at (1.489, 0.783, -0.638); relaxed (1.489, 0.783, -0.638); force (-26, 17, 3); work (0)
C6: at (1.803, 2.123, -0.289); relaxed (1.803, 2.123, -0.289); force (18, -27, 0); work (0)
C7: at (0.691, 2.905, -0.157); relaxed (0.691, 2.905, -0.157); force (-18, -10, -13); work (0)
S8: at (-0.739, 2.017, -0.458); relaxed (-0.739, 2.017, -0.458); force (14, -8, -1); work (0)
N9: at (0.279, -2.145, 0.651); relaxed (0.279, -2.145, 0.651); force (100, -144, 160); work (0)
O10: at (1.237, -2.334, -0.085); relaxed (1.237, -2.334, -0.085); force (-6, 21, -19); work (0)
O11: at (0.201, -2.484, 1.820); relaxed (0.201, -2.484, 1.820); force (5, 16, -90); work (0)
H12: at (-2.152, -1.858, 1.689); relaxed (-2.152, -1.858, 1.689); force (187, 195, 206); work (0)
H13: at (-1.194, -0.061, 1.931); relaxed (-1.331, -0.287, 1.736); force (-1860, -3007, -2604); work (721)
H14: at (-2.602, -0.592, 0.532); relaxed (-2.602, -0.592, 0.532); force (113, 221, 110); work (0)
H15: at (-1.530, -0.531, -1.536); relaxed (-1.530, -0.531, -1.536); force (1, 0, 11); work (0)
H16: at (0.031, -1.309, -1.766); relaxed (0.031, -1.309, -1.766); force (-3, -13, 3); work (0)
H17: at (2.216, 0.000, -0.787); relaxed (2.216, 0.000, -0.787); force (18, -9, 2); work (0)
H18: at (2.807, 2.491, -0.145); relaxed (2.807, 2.491, -0.145); force (3, 5, 2); work (0)
H19: at (0.637, 3.950, 0.092); relaxed (0.637, 3.950, 0.092); force (0, 16, 2); work (0)

Sum of the work: 721 meV. Energy above the relaxed shape: 980 meV